Computed electron affinities of radicals (gas phase, 298.15 K, ±0.5 kcal/mol)

radical: anion, electron affinity (kcal/mol)
CSc1cc([O])on1: CSc1cc([O-])on1, 65.2
O=C([CH]c1ccncc1)C(O)O: O=C([CH-]c1ccncc1)C(O)O, 69.1
O=C(Cc1ccncc1)[C](O)O: O=C(Cc1ccncc1)[C-](O)O, 34.5
[C]#CCCC(O)S(C)(=O)=O: [C-]#CCCC(O)S(C)(=O)=O, 84.8
C#CCC[C](O)S(C)(=O)=O: C#CCC[C-](O)S(C)(=O)=O, 39.5
C#CCCC([O])S(C)(=O)=O: C#CCCC([O-])S(C)(=O)=O, 79.2
C#CCCC(O)S([CH2])(=O)=O: C#CCCC(O)S([CH2-])(=O)=O, 60.5